Electron affinities of radicals, calculated (isolated molecules, 298.15 K, machine-learned potential, ±0.5 kcal/mol):

radical                anion                   electron affinity (kcal/mol)
[O]B(O)C(O)C=CC=O      O=CC=CC(O)B([O-])O      80.7
[O]C(C=CC=O)CCO        O=CC=CC([O-])CCO        74.0
[O]C(C=CC=O)CO         O=CC=CC([O-])CO         71.4
[O]CC(O)C=CC=O         O=CC=CC(O)C[O-]         69.0
[C]#CCC(O)CC(C)=O      [C-]#CCC(O)CC(C)=O      78.7
C#CCC([O])CC(C)=O      C#CCC([O-])CC(C)=O      61.2
C#CCC(O)[CH]C(C)=O     C#CCC(O)[CH-]C(C)=O     53.9
C#CCC(O)CC([CH2])=O    C#CCC(O)CC([CH2-])=O    57.3
C=C(C)C([O])CC(C)=O    C=C(C)C([O-])CC(C)=O    60.5
C=C(C)C(O)[CH]C(C)=O   C=C(C)C(O)[CH-]C(C)=O   54.1
[CH2]C(=O)CC(O)C(=C)C  C=C(C)C(O)CC([CH2-])=O  55.9